Calculated geometry of CC(=O)[C@@H](CO)C(=O)O, C5H8O4 (isolated molecules, Å, at the energy minimum)

17
CC(=O)[C@@H](CO)C(=O)O C5H8O4
O -1.0338 -1.1833 1.0658
H 0.4501 -2.0181 -1.1009
H -1.3203 0.7276 -1.6613
H 1.4227 -0.1424 2.4342
O -0.9434 1.6043 -1.4388
C 0.1274 1.4393 -0.6636
C 0.4381 0.2835 2.2337
C 0.1243 -1.0234 -1.4070
H 0.6128 -0.7741 -2.3464
C -0.1253 -0.3777 1.0138
C 0.5038 -0.0114 -0.3310
O 0.7480 2.3696 -0.2258
H 0.5815 1.3479 2.0554
O -1.2761 -1.0208 -1.6668
H 1.5866 0.0030 -0.1974
H -0.2128 0.1085 3.0838
H -1.6838 -1.3326 -0.8476

Rotational constants (GHz): 1.823, 1.777, 1.083